Calculated conformers (gas phase, atoms numbered as in the SMILES, hydrogens last, ±0.4 kJ/mol)

**CCCC(=O)C(=O)C[S@](C)=O**

conformer: shape | ΔE (kJ/mol)
- 1: C1-C2-C3-C4 -179°; C2-C3-C4-O5 -1°; C3-C4-C6-O7 33°; C4-C6-C8-S9 84°; C6-C8-S9-C10 75° | 0.00
- 2: C1-C2-C3-C4 -70°; C2-C3-C4-O5 -13°; C3-C4-C6-O7 31°; C4-C6-C8-S9 83°; C6-C8-S9-C10 74° | 0.05
- 3: C1-C2-C3-C4 72°; C2-C3-C4-O5 8°; C3-C4-C6-O7 34°; C4-C6-C8-S9 84°; C6-C8-S9-C10 75° | 0.18
- 4: C1-C2-C3-C4 67°; C2-C3-C4-O5 -102°; C3-C4-C6-O7 21°; C4-C6-C8-S9 92°; C6-C8-S9-C10 73° | 0.73

**C#C[C@](C)(O[C@@]1(SC)c2sncc2SC[C@H]1C#N)[C@H](O)N(C)CN**

- 1: C2-C3-O5-C6 57°; C3-O5-C6-S7 -88°; O5-C6-S7-C8 -28°; C2-C3-C19-O20 -55°; C3-C19-O20-H37 52° | 0.00
- 2: C2-C3-O5-C6 -54°; C3-O5-C6-S7 -98°; O5-C6-S7-C8 -35°; C2-C3-C19-O20 -47°; C3-C19-O20-H37 52°; hydrogen bond N24-H···O20 2.25 Å | 2.74
- 3: C2-C3-O5-C6 44°; C3-O5-C6-S7 54°; O5-C6-S7-C8 -86°; C2-C3-C19-O20 51°; C3-C19-O20-H37 56° | 10.38
- 4: C2-C3-O5-C6 142°; C3-O5-C6-S7 -65°; O5-C6-S7-C8 -35°; C2-C3-C19-O20 -56°; C3-C19-O20-H37 172°; hydrogen bond O20-H···N24 2.27 Å | 11.59
- 5: C2-C3-O5-C6 67°; C3-O5-C6-S7 66°; O5-C6-S7-C8 135°; C2-C3-C19-O20 174°; C3-C19-O20-H37 -51°; hydrogen bond O20-H···O5 2.17 Å | 14.32

**O=C(OC[SiH3])OCc1ccc([N+](=O)[O-])cc1**

- 1: O1-C2-O3-C4 1°; C2-O3-C4-Si5 -178°; O1-C2-O6-C7 3°; C2-O6-C7-C8 83°; O6-C7-C8-C9 -99° | 0.00
- 2: O1-C2-O3-C4 2°; C2-O3-C4-Si5 86°; O1-C2-O6-C7 -6°; C2-O6-C7-C8 -81°; O6-C7-C8-C9 -80° | 1.19
- 3: O1-C2-O3-C4 2°; C2-O3-C4-Si5 86°; O1-C2-O6-C7 -5°; C2-O6-C7-C8 -78°; O6-C7-C8-C9 -70° | 1.20
- 4: O1-C2-O3-C4 -1°; C2-O3-C4-Si5 -87°; O1-C2-O6-C7 -4°; C2-O6-C7-C8 -76°; O6-C7-C8-C9 -59° | 2.23
- 5: O1-C2-O3-C4 1°; C2-O3-C4-Si5 178°; O1-C2-O6-C7 0°; C2-O6-C7-C8 179°; O6-C7-C8-C9 134° | 3.68

**N/C=N/C(=O)C[N+](=O)[O-]**

- 1: H10-N1-C2-N3 -1°; C2-N3-C4-O5 -7°; N3-C4-C6-N7 -179°; C4-C6-N7-O8 89° | 0.00
- 2: H10-N1-C2-N3 1°; C2-N3-C4-O5 -20°; N3-C4-C6-N7 -30°; C4-C6-N7-O8 114° | 0.78
- 3: H10-N1-C2-N3 -174°; C2-N3-C4-O5 24°; N3-C4-C6-N7 39°; C4-C6-N7-O8 58° | 0.90

**C=CCC/C(O)=C\c1ccc([N+](=O)[O-])cc1**

- 1: C1-C2-C3-C4 118°; C2-C3-C4-C5 178°; C3-C4-C5-O6 -74°; C4-C5-O6-H24 177°; C5-C7-C8-C9 -35° | 0.00
- 2: C1-C2-C3-C4 -119°; C2-C3-C4-C5 63°; C3-C4-C5-O6 61°; C4-C5-O6-H24 -178°; C5-C7-C8-C9 -48° | 1.99
- 3: C1-C2-C3-C4 -117°; C2-C3-C4-C5 -61°; C3-C4-C5-O6 -50°; C4-C5-O6-H24 -178°; C5-C7-C8-C9 42° | 2.96
- 4: C1-C2-C3-C4 -1°; C2-C3-C4-C5 -179°; C3-C4-C5-O6 -50°; C4-C5-O6-H24 -178°; C5-C7-C8-C9 -140° | 4.44

**CP(C)[C@@H]1C=C[C@H](c2ccc(Cl)cc2)C=C1**

- 1: C1-P2-C4-C5 -68°; C6-C7-C8-C9 -62° | 0.00
- 2: C1-P2-C4-C5 180°; C6-C7-C8-C9 -74° | 1.97